Computed bond dissociation enthalpies of COc1cnccc1C(=O)O (isolated molecules, 298.15 K, from a machine-learned potential, ±0.02 eV)

| bond | radicals formed | bond dissociation enthalpy (eV) |
| --- | --- | --- |
| C-O | methyl radical, [CH3] + [O]c1cnccc1C(=O)O | 2.729 |
| C-O | methoxy radical, C[O] + O=C(O)c1[c]cncc1 | 4.359 |
| C-C | COc1[c]ccnc1 + O=[C]O | 4.442 |
| C-O | COc1cnccc1[C]=O + hydroxyl radical, [OH] | 4.733 |
| C-H | [CH2]Oc1cnccc1C(=O)O + hydrogen atom, [H] | 4.310 |
| C-H | COc1[c]nccc1C(=O)O + hydrogen atom, [H] | 4.563 |
| C-H | COc1cn[c]cc1C(=O)O + hydrogen atom, [H] | 4.731 |
| C-H | COc1cnc[c]c1C(=O)O + hydrogen atom, [H] | 5.013 |
| O-H | COc1cnccc1C([O])=O + hydrogen atom, [H] | 4.753 |